**Isomers, computed (isolated molecules, 298.15 K, machine-learned potential, ±1 kJ/mol)**

C12H13FO2S

isomer,ΔH relative to the lowest isomer listed (kJ/mol)
C[S@@](=O)[C@H]1CC[C@@H](c2ccc(F)cc2)C1=O,0.0
C[S@@](=O)[C@@H]1CC[C@H](c2ccc(F)cc2)C1=O,4.4
C[S@@](=O)[C@H]1CC[C@H](c2ccc(F)cc2)C1=O,6.4
C[S@@](=O)[C@@H]1CC[C@@H](c2ccc(F)cc2)C1=O,9.2

C11H10O2

isomer,ΔH relative to the lowest isomer listed (kJ/mol)
CC#C/C=C/C(=O)Cc1ccco1,0.0
CC#C/C=C\C(=O)Cc1ccco1,3.5

C6H8F3N

isomer,ΔH relative to the lowest isomer listed (kJ/mol)
N/C=C\[C@@H]1C[C@H]1C(F)(F)F,0.0
N/C=C/[C@@H]1C[C@H]1C(F)(F)F,6.9
N/C=C\[C@@H]1C[C@@H]1C(F)(F)F,9.5
N/C=C/[C@@H]1C[C@@H]1C(F)(F)F,15.0